Calculated enthalpies of homolysis (gas phase, 298.15 K, some bonds left out, ±1.9 kJ/mol)

CC(=O)NCC(C)C:

bond	radicals formed	enthalpy of homolysis (kJ/mol)
C-C	[CH2]NC(C)=O + C[CH]C (isopropyl radical)	343.8
C-C	[CH3] (methyl radical) + CC(C)CN[C]=O	368.9
C-C	C[CH]CNC(C)=O + [CH3] (methyl radical)	373.2
C-H	CC(=O)N[CH]C(C)C + [H] (hydrogen atom)	393.4
C-N	C[C]=O (acetyl radical) + CC(C)C[NH]	402.7
C-N	CC([NH])=O + [CH2]C(C)C	402.9
C-H	C[C](C)CNC(C)=O + [H] (hydrogen atom)	407.9
C-H	[CH2]C(=O)NCC(C)C + [H] (hydrogen atom)	411.9
C-H	[CH2]C(C)CNC(C)=O + [H] (hydrogen atom)	425.7
N-H	CC(=O)[N]CC(C)C + [H] (hydrogen atom)	447.8

OCNCO:

bond	radicals formed	enthalpy of homolysis (kJ/mol)
C-N	[CH2]O + [NH]CO	364.9
C-O	[OH] (hydroxyl radical) + [CH2]NCO	388.7
C-H	O[CH]NCO + [H] (hydrogen atom)	399.6
N-H	OC[N]CO + [H] (hydrogen atom)	419.9
O-H	[O]CNCO + [H] (hydrogen atom)	443.2

SC1OCCCS1:

bond	radicals formed	enthalpy of homolysis (kJ/mol)
C-S	[SH] (sulfanyl radical) + [CH]1OCCCS1	281.4
S-H	[S]C1OCCCS1 + [H] (hydrogen atom)	352.3
C-H	S[C]1OCCCS1 + [H] (hydrogen atom)	373.8
C-H	SC1OCC[CH]S1 + [H] (hydrogen atom)	390.7
C-H	SC1O[CH]CCS1 + [H] (hydrogen atom)	406.6
C-H	SC1OC[CH]CS1 + [H] (hydrogen atom)	417.8

O=C(C=C(O)Br)CS:

bond	radicals formed	enthalpy of homolysis (kJ/mol)
C-S	[CH2]C(=O)C=C(O)Br + [SH] (sulfanyl radical)	281.1
C-C	O=[C]C=C(O)Br + [CH2]S	343.1
C-H	O=C([CH]S)C=C(O)Br + [H] (hydrogen atom)	359.7
O-H	[O]C(Br)=CC(=O)CS + [H] (hydrogen atom)	365.0
S-H	O=C(C=C(O)Br)C[S] + [H] (hydrogen atom)	367.4
C-C	O=[C]CS + [CH]=C(O)Br	453.4
C-O	O=C(C=[C]Br)CS + [OH] (hydroxyl radical)	491.9
C-H	O=C([C]=C(O)Br)CS + [H] (hydrogen atom)	493.9

CSCC(=O)OCN:

bond	radicals formed	enthalpy of homolysis (kJ/mol)
C-S	C[S] + [CH2]C(=O)OCN	286.5
C-S	[CH3] (methyl radical) + NCOC(=O)C[S]	314.6
C-C	[CH2]SC + NCO[C]=O	349.6
C-O	CSCC([O])=O + [CH2]N	354.0
C-H	CS[CH]C(=O)OCN + [H] (hydrogen atom)	360.5
C-N	[CH2]OC(=O)CSC + [NH2] (amino radical)	379.7
C-H	[CH2]SCC(=O)OCN + [H] (hydrogen atom)	395.9
C-H	CSCC(=O)O[CH]N + [H] (hydrogen atom)	410.1
C-O	CSC[C]=O + NC[O]	413.4
N-H	CSCC(=O)OC[NH] + [H] (hydrogen atom)	432.9

C#CC=C[N+](=O)[O-]:

bond	radicals formed	enthalpy of homolysis (kJ/mol)
C-N	[CH]=CC#C + O=[N+][O-]	301.0
C-H	C#C[C]=C[N+](=O)[O-] + [H] (hydrogen atom)	432.2
C-H	C#CC=[C][N+](=O)[O-] + [H] (hydrogen atom)	495.0
C-H	[C]#CC=C[N+](=O)[O-] + [H] (hydrogen atom)	562.0
C-C	[C]#C + [CH]=C[N+](=O)[O-]	583.4

COCC=CC=CCO:

bond	radicals formed	enthalpy of homolysis (kJ/mol)
C-O	C[O] (methoxy radical) + [CH2]C=CC=CCO	272.6
C-O	[CH2]C=CC=CCOC + [OH] (hydroxyl radical)	310.1
C-H	COCC=CC=C[CH]O + [H] (hydrogen atom)	316.4
C-H	CO[CH]C=CC=CCO + [H] (hydrogen atom)	316.7
C-O	[CH3] (methyl radical) + [O]CC=CC=CCO	350.2
C-H	[CH2]OCC=CC=CCO + [H] (hydrogen atom)	403.5
C-C	[CH2]OC + [CH]=CC=CCO	410.7
C-C	[CH]=CC=CCOC + [CH2]O	413.1
C-H	COCC=C[C]=CCO + [H] (hydrogen atom)	427.8
C-H	COCC=[C]C=CCO + [H] (hydrogen atom)	430.5
O-H	COCC=CC=CC[O] + [H] (hydrogen atom)	442.4
C-H	COC[C]=CC=CCO + [H] (hydrogen atom)	461.6
C-H	COCC=CC=[C]CO + [H] (hydrogen atom)	462.5
C-C	[CH]=CCOC + [CH]=CCO	490.3

BrCC=C=CC1CO1:

bond	radicals formed	enthalpy of homolysis (kJ/mol)
C-Br	[Br] (bromine atom) + [CH2]C=C=CC1CO1	241.7
C-C	[CH2]Br + [CH]=C=CC1CO1	326.6
C-C	[CH]=C=CCBr + [CH]1CO1	356.1
C-H	Br[CH]C=C=CC1CO1 + [H] (hydrogen atom)	369.2
C-H	BrC[C]=C=CC1CO1 + [H] (hydrogen atom)	370.6
C-H	BrCC=C=[C]C1CO1 + [H] (hydrogen atom)	372.6
C-H	BrCC=C=C[C]1CO1 + [H] (hydrogen atom)	405.5
C-H	BrCC=C=CC1[CH]O1 + [H] (hydrogen atom)	433.9